Proton affinities of C=CC=COC(C)=O, computed (gas phase, 298.15 K, ±1.9 kJ/mol)

{"ion_formed": "C=CC=COC(C)=[OH+]", "atom": "O", "proton_affinity_kj_per_mol": 818.5}
{"ion_formed": "C=CC=C[OH+]C(C)=O", "atom": "O", "proton_affinity_kj_per_mol": 738.7}